# Enthalpies of homolysis, computed (isolated molecules, 298.15 K, ±2 kJ/mol)

## C#Cc1cccc(CCC(C)(C)C)c1

bond: radicals formed | enthalpy of homolysis (kJ/mol)
C-C: [C]#C + CC(C)(C)CCc1c[c]ccc1 | 584
C-C: C#Cc1c[c]ccc1 + [CH2]CC(C)(C)C | 430
C-C: C#Cc1cccc([CH2])c1 + [CH2]C(C)(C)C | 324
C-C: C#Cc1cccc(C[CH2])c1 + C[C](C)C (tert-butyl radical) | 362
C-C: C#Cc1cccc(CC[C](C)C)c1 + [CH3] (methyl radical) | 361
C-H: [C]#Cc1cccc(CCC(C)(C)C)c1 + [H] (hydrogen atom) | 546
C-H: C#Cc1[c]ccc(CCC(C)(C)C)c1 + [H] (hydrogen atom) | 478
C-H: C#Cc1c[c]cc(CCC(C)(C)C)c1 + [H] (hydrogen atom) | 471
C-H: C#Cc1cc[c]c(CCC(C)(C)C)c1 + [H] (hydrogen atom) | 472
C-H: C#Cc1cccc([CH]CC(C)(C)C)c1 + [H] (hydrogen atom) | 365
C-H: C#Cc1cccc(C[CH]C(C)(C)C)c1 + [H] (hydrogen atom) | 417
C-H: C#Cc1cccc(CCC([CH2])(C)C)c1 + [H] (hydrogen atom) | 426
C-H: C#Cc1[c]c(CCC(C)(C)C)ccc1 + [H] (hydrogen atom) | 476

## C#Cc1cccc(CCC(C)C)c1

C-C: [C]#C + CC(C)CCc1c[c]ccc1 | 584
C-C: C#Cc1c[c]ccc1 + [CH2]CC(C)C | 432
C-C: C#Cc1cccc([CH2])c1 + [CH2]C(C)C | 325
C-C: C#Cc1cccc(C[CH2])c1 + C[CH]C (isopropyl radical) | 368
C-C: C#Cc1cccc(CC[CH]C)c1 + [CH3] (methyl radical) | 369
C-H: [C]#Cc1cccc(CCC(C)C)c1 + [H] (hydrogen atom) | 546
C-H: C#Cc1[c]ccc(CCC(C)C)c1 + [H] (hydrogen atom) | 478
C-H: C#Cc1c[c]cc(CCC(C)C)c1 + [H] (hydrogen atom) | 471
C-H: C#Cc1cc[c]c(CCC(C)C)c1 + [H] (hydrogen atom) | 472
C-H: C#Cc1cccc([CH]CC(C)C)c1 + [H] (hydrogen atom) | 368
C-H: C#Cc1cccc(C[CH]C(C)C)c1 + [H] (hydrogen atom) | 416
C-H: C#Cc1cccc(CC[C](C)C)c1 + [H] (hydrogen atom) | 403
C-H: C#Cc1cccc(CCC([CH2])C)c1 + [H] (hydrogen atom) | 426
C-H: C#Cc1[c]c(CCC(C)C)ccc1 + [H] (hydrogen atom) | 476

## C#Cc1cccc(CCC(N)=O)c1

C-C: [C]#C + NC(=O)CCc1c[c]ccc1 | 585
C-C: C#Cc1c[c]ccc1 + [CH2]CC(N)=O | 436
C-C: C#Cc1cccc([CH2])c1 + [CH2]C(N)=O | 316
C-C: C#Cc1cccc(C[CH2])c1 + N[C]=O | 371
C-N: C#Cc1cccc(CC[C]=O)c1 + [NH2] (amino radical) | 415
C-H: [C]#Cc1cccc(CCC(N)=O)c1 + [H] (hydrogen atom) | 545
C-H: C#Cc1[c]ccc(CCC(N)=O)c1 + [H] (hydrogen atom) | 477
C-H: C#Cc1c[c]cc(CCC(N)=O)c1 + [H] (hydrogen atom) | 472
C-H: C#Cc1cc[c]c(CCC(N)=O)c1 + [H] (hydrogen atom) | 472
C-H: C#Cc1cccc([CH]CC(N)=O)c1 + [H] (hydrogen atom) | 371
C-H: C#Cc1cccc(C[CH]C(N)=O)c1 + [H] (hydrogen atom) | 396
N-H: C#Cc1cccc(CCC([NH])=O)c1 + [H] (hydrogen atom) | 470
C-H: C#Cc1[c]c(CCC(N)=O)ccc1 + [H] (hydrogen atom) | 475